## Calculated conformers of NC[C@H](F)C(=O)Nc1nc(B(O)O)cnc1NC(=O)N[C@H]1CS1 (isolated molecules, atoms numbered as in the SMILES, hydrogens last, ±0.1 kcal/mol)

conformer: shape, ΔE (kcal/mol)
1: H24-N1-C2-C3 -82°; N1-C2-C3-F4 -68°; C2-C3-C5-O6 -67°; C3-C5-N7-C8 -179°; C5-N7-C8-N9 -144°, 0.00
2: H24-N1-C2-C3 55°; N1-C2-C3-F4 -60°; C2-C3-C5-O6 -67°; C3-C5-N7-C8 172°; C5-N7-C8-N9 -140°; hydrogen bond N17-H···O6 1.81 Å; hydrogen bond N20-H···N15 1.92 Å, 0.71
3: H24-N1-C2-C3 63°; N1-C2-C3-F4 62°; C2-C3-C5-O6 -62°; C3-C5-N7-C8 -173°; C5-N7-C8-N9 -30°; hydrogen bond O12-H···N9 2.25 Å, 0.86
4: H24-N1-C2-C3 -152°; N1-C2-C3-F4 73°; C2-C3-C5-O6 -54°; C3-C5-N7-C8 -171°; C5-N7-C8-N9 139°; hydrogen bond N17-H···O6 1.80 Å, 1.26
5: H24-N1-C2-C3 -175°; N1-C2-C3-F4 -65°; C2-C3-C5-O6 -19°; C3-C5-N7-C8 23°; C5-N7-C8-N9 24°, 9.06